Isomers of C14H12FNO (calculated, gas phase, 298.15 K, ±0.7 kcal/mol)

| isomer | ΔH relative to the lowest isomer listed (kcal/mol) |
| --- | --- |
| CC(=O)Nc1ccc(-c2ccc(F)cc2)cc1 | 0.0 |
| Cc1cc(F)ccc1C(=O)c1ccccc1N | 6.2 |
| OCc1cccc(/N=C/c2ccccc2)c1F | 30.0 |